Distorted molecules: computed positions (Å) and forces (kcal/mol/Å, ±0.2); atoms in the order of the SMILES, hydrogens last

## CC(C)COC(=O)OCc1ccc(Cl)cc1

Energy above the relaxed shape: 12.3 kcal/mol

C1: at (-0.584, -2.814, 1.114); force (-2.5, -18.4, -33.7)
C2: at (0.752, -2.227, 1.332); force (33.6, -0.1, 47.9)
C3: at (1.808, -3.276, 1.662); force (-34.7, -23.2, 38.1)
C4: at (0.775, -1.212, 2.494); force (-25.5, 2.0, -25.0)
O5: at (-0.192, -0.148, 2.242); force (13.0, 0.3, 2.2)
C6: at (0.275, 0.830, 1.455); force (-35.2, -20.0, 14.9)
O7: at (1.363, 0.873, 0.976); force (21.2, 10.7, -10.6)
O8: at (-0.739, 1.691, 1.295); force (13.5, 9.8, -7.6)
C9: at (-0.432, 2.767, 0.383); force (31.0, -2.9, -17.2)
C10: at (-0.626, 2.351, -1.073); force (70.1, -7.3, 11.8)
C11: at (0.506, 1.976, -1.877); force (-22.4, 17.4, 45.3)
C12: at (0.315, 1.582, -3.169); force (-22.2, 6.7, -0.7)
C13: at (-0.983, 1.547, -3.686); force (-13.6, 7.8, 18.3)
Cl14: at (-1.197, 1.034, -5.309); force (-3.5, -1.7, -7.5)
C15: at (-2.107, 1.923, -2.903); force (34.0, -26.5, -46.1)
C16: at (-1.861, 2.298, -1.616); force (-68.8, 23.1, 40.1)
H17: at (-1.297, -2.064, 0.881); force (-16.5, 15.7, -7.0)
H18: at (-0.559, -3.541, 0.279); force (-0.2, 9.1, 7.0)
H19: at (-0.942, -3.342, 1.951); force (-8.1, -15.4, 28.7)
H20: at (1.099, -1.750, 0.464); force (6.2, 22.0, -28.7)
H21: at (1.872, -4.005, 0.894); force (3.1, -14.0, -20.2)
H22: at (2.770, -2.880, 1.847); force (23.1, 13.9, 1.6)
H23: at (1.519, -3.864, 2.586); force (4.9, 15.8, -19.0)
H24: at (0.398, -1.658, 3.400); force (1.8, -5.6, 7.2)
H25: at (1.746, -0.766, 2.634); force (7.0, 0.0, 1.2)
H26: at (-1.122, 3.538, 0.620); force (-15.0, 13.2, 7.5)
H27: at (0.612, 3.160, 0.565); force (-25.8, -14.5, -4.6)
H28: at (1.491, 2.021, -1.416); force (-4.5, -1.9, -5.7)
H29: at (1.152, 1.365, -3.765); force (16.9, -9.9, -18.8)
H30: at (-3.080, 1.813, -3.343); force (-6.0, 4.9, 2.0)
H31: at (-2.734, 2.605, -0.956); force (25.1, -10.7, -21.6)

## O=C(O)/C=C\C=C/c1ccc([N+](=O)[O-])cc1

Energy above the relaxed shape: 27.8 kcal/mol

O1: at (3.011, -3.559, -0.858); force (8.7, 12.4, 31.4)
C2: at (3.174, -3.148, 0.284); force (-20.9, 2.8, -8.3)
O3: at (3.984, -3.736, 1.188); force (15.4, -29.3, -24.6)
C4: at (2.500, -2.013, 0.977); force (-56.8, 31.7, -122.2)
C5: at (1.605, -1.125, 0.295); force (36.2, -30.4, 59.4)
C6: at (1.211, -1.154, -1.099); force (-29.3, 42.9, 58.5)
C7: at (0.254, -0.410, -1.665); force (-30.1, 24.4, 78.6)
C8: at (-0.718, 0.495, -0.912); force (22.7, -26.9, 24.5)
C9: at (-1.258, 0.169, 0.381); force (-13.6, -1.1, -23.7)
C10: at (-2.152, 1.030, 1.043); force (56.7, 14.3, -72.3)
C11: at (-2.361, 2.277, 0.471); force (5.2, -2.9, -40.2)
N12: at (-3.225, 3.206, 1.144); force (-55.0, 22.0, 18.2)
O13: at (-3.591, 4.268, 0.612); force (25.5, -23.2, 0.2)
O14: at (-3.701, 2.836, 2.227); force (16.4, 2.3, -9.5)
C15: at (-1.886, 2.588, -0.821); force (-7.8, 68.8, 7.0)
C16: at (-1.007, 1.733, -1.460); force (-28.6, -8.9, 35.7)
H17: at (4.373, -4.510, 0.706); force (-7.1, 18.6, 15.0)
H18: at (2.765, -1.899, 1.953); force (9.6, 12.9, 57.2)
H19: at (1.183, -0.328, 0.934); force (5.9, -11.3, -10.6)
H20: at (1.774, -1.725, -1.681); force (50.9, -57.4, -57.8)
H21: at (0.089, -0.468, -2.673); force (-5.3, -1.9, -55.7)
H22: at (-1.106, -0.828, 0.787); force (2.4, 4.8, -1.9)
H23: at (-2.602, 0.813, 1.918); force (-28.1, -19.7, 62.6)
H24: at (-2.118, 3.661, -1.255); force (10.3, -56.9, 22.6)
H25: at (-0.537, 2.033, -2.325); force (16.7, 12.1, -44.0)

## CC(=O)CC(C)(C)C

Energy above the relaxed shape: 116.1 kcal/mol

C1: at (-2.789, -0.327, 1.252); force (-173.4, -124.2, -86.4)
C2: at (-1.563, -0.661, 0.812); force (207.3, -123.6, -147.1)
O3: at (-1.103, -1.896, 0.649); force (-54.1, 119.5, 34.1)
C4: at (-0.625, 0.520, 0.125); force (73.5, -130.9, 129.8)
C5: at (0.942, 0.220, -0.181); force (-179.1, -61.5, -162.4)
C6: at (1.675, -0.572, 0.719); force (4.5, 17.8, 44.9)
C7: at (1.419, 1.458, -0.737); force (91.4, 52.3, 3.7)
C8: at (0.662, -0.825, -1.653); force (77.3, 199.6, -26.0)
H9: at (-3.372, -1.265, 1.620); force (24.7, 31.9, -15.9)
H10: at (-2.729, 0.225, 1.997); force (6.9, 128.0, 154.8)
H11: at (-3.475, 0.133, 0.488); force (23.6, -4.4, 12.4)
H12: at (-1.097, 1.069, -0.517); force (-63.5, 59.5, -102.0)
H13: at (-0.540, 1.140, 0.943); force (1.4, 45.4, 52.4)
H14: at (1.218, -1.514, 0.925); force (1.6, -9.2, 8.6)
H15: at (1.852, 0.094, 1.534); force (-5.8, -1.9, 42.1)
H16: at (2.634, -0.567, 0.353); force (57.4, -25.9, -26.5)
H17: at (1.499, 2.135, 0.131); force (5.3, 8.3, -4.5)
H18: at (2.561, 1.326, -1.092); force (-58.2, 10.2, 8.3)
H19: at (0.806, 2.028, -1.469); force (9.4, -23.2, 5.6)
H20: at (-0.004, -0.266, -2.408); force (21.9, -20.1, 29.9)
H21: at (1.685, -0.887, -2.063); force (-11.1, -4.6, -2.2)
H22: at (0.326, -1.667, -1.378); force (-61.1, -143.0, 46.4)

## N#C[C@H](COC(F)(F)F)c1cccs1

Energy above the relaxed shape: 65.7 kcal/mol

N1: at (2.040, -1.727, 1.333); force (261.0, -259.1, 339.7)
C2: at (1.495, -1.201, 0.633); force (-270.9, 286.5, -362.6)
C3: at (0.734, -0.325, -0.368); force (-25.1, -118.4, 80.1)
C4: at (0.646, 1.014, 0.039); force (41.9, 45.4, 126.7)
O5: at (1.996, 1.554, 0.084); force (14.5, 3.0, 8.2)
C6: at (2.188, 2.709, 0.771); force (-81.7, 16.6, -24.9)
F7: at (1.790, 2.684, 2.059); force (12.9, -10.6, -14.3)
F8: at (3.378, 3.167, 0.676); force (30.9, -9.7, 2.2)
F9: at (1.365, 3.651, 0.176); force (8.1, -5.3, 12.5)
C10: at (-0.604, -0.991, -0.561); force (-32.4, -4.7, 24.8)
C11: at (-1.330, -1.870, 0.307); force (42.7, 32.0, -40.9)
C12: at (-2.577, -2.120, -0.286); force (-24.5, -13.9, 18.9)
C13: at (-2.801, -1.428, -1.457); force (-125.8, -55.8, -16.2)
S14: at (-1.592, -0.472, -1.931); force (65.0, 18.2, 9.3)
H15: at (1.182, -0.412, -1.241); force (59.4, -6.3, -92.5)
H16: at (-0.011, 1.527, -0.513); force (-43.2, 54.8, -59.7)
H17: at (0.242, 1.082, 1.081); force (5.9, -3.8, -16.3)
H18: at (-0.920, -2.357, 1.217); force (-8.2, 13.8, -19.4)
H19: at (-3.291, -2.764, 0.248); force (3.9, 7.9, -18.3)
H20: at (-3.817, -1.538, -2.124); force (65.7, 9.5, 42.7)